Geometry and vibrations (computed, gas phase, Å, at the energy minimum):

C=CCNc1cccc(C(C)=O)c1, C11H13NO

Frequencies (harmonic, cm-1): 39, 55, 59, 111, 123, 151, 173, 218, 235, 289, 355, 387, 421, 442, 482, 514, 534, 594, 623, 642, 665, 700, 733, 794, 895, 902, 911, 940, 952, 986, 989, 1006, 1014, 1024, 1046, 1098, 1105, 1141, 1171, 1188, 1261, 1268, 1291, 1316, 1323, 1367, 1374, 1392, 1460, 1472, 1479, 1488, 1506, 1518, 1546, 1636, 1654, 1699, 1742, 2990, 3049, 3059, 3120, 3144, 3164, 3166, 3171, 3194, 3215, 3220, 3239, 3590
Zero-point energy: 5.878 eV
Entropy at 298.15 K (vibrations below 60 cm^-1 counted as 60): 473.5 J/(mol K)
Rotational constants (GHz): 1.482, 0.399, 0.321

26
C=CCNc1cccc(C(C)=O)c1 C11H13NO
C -0.2179 4.1112 2.6116
C -0.3393 3.6598 1.3651
C 0.0976 2.2976 0.9324
N -1.0408 1.5658 0.4056
C -0.8801 0.2616 -0.0445
C -2.0200 -0.5323 -0.2532
C -1.9052 -1.8200 -0.7433
C -0.6540 -2.3543 -1.0452
C 0.4817 -1.5769 -0.8397
C 1.8536 -2.0911 -1.1382
C 1.9942 -3.4888 -1.6867
O 2.8330 -1.3985 -0.9435
C 0.3701 -0.2788 -0.3353
H -0.5359 5.1071 2.8833
H 0.2148 3.4958 3.3896
H -0.7790 4.2868 0.5982
H 0.5788 1.7739 1.7673
H 0.8391 2.3919 0.1365
H -1.8800 1.7003 0.9463
H -2.9967 -0.1201 -0.0334
H -2.7965 -2.4121 -0.8957
H -0.5771 -3.3598 -1.4302
H 1.4475 -3.5889 -2.6239
H 1.5841 -4.2159 -0.9864
H 3.0466 -3.6937 -1.8524
H 1.2814 0.2794 -0.1844

C=CCNc1cccc(C(F)(F)F)c1, C10H10F3N

Frequencies (harmonic, cm-1): 9, 54, 62, 110, 132, 166, 197, 259, 301, 329, 338, 374, 417, 439, 465, 533, 542, 578, 594, 654, 663, 682, 711, 755, 800, 880, 882, 900, 918, 949, 987, 1010, 1013, 1032, 1046, 1093, 1119, 1150, 1174, 1188, 1209, 1278, 1293, 1319, 1330, 1354, 1377, 1399, 1444, 1472, 1491, 1514, 1557, 1648, 1665, 1698, 2988, 3067, 3149, 3161, 3171, 3199, 3218, 3223, 3248, 3640
Zero-point energy: 4.998 eV
Entropy at 298.15 K (vibrations below 60 cm^-1 counted as 60): 470.8 J/(mol K)
Rotational constants (GHz): 0.999, 0.472, 0.362

24
C=CCNc1cccc(C(F)(F)F)c1 C10H10F3N
C -1.2533 2.7801 -0.2461
C -2.2392 1.9019 -0.4064
C -2.1253 0.6133 -1.1724
N -0.8046 0.3484 -1.7002
C 0.1546 -0.3011 -0.9427
C 1.2607 -0.8857 -1.5771
C 2.2459 -1.5206 -0.8415
C 2.1619 -1.5937 0.5466
C 1.0675 -1.0148 1.1716
C 0.9761 -1.0238 2.6687
F -0.2914 -1.0848 3.0961
F 1.5080 0.0863 3.2039
F 1.6260 -2.0609 3.2075
C 0.0687 -0.3687 0.4494
H -0.2773 2.6032 -0.6761
H -1.4041 3.6876 0.3191
H -3.2111 2.0893 0.0366
H -2.8205 0.6429 -2.0132
H -2.4566 -0.2134 -0.5319
H -0.7738 0.1263 -2.6786
H 1.3358 -0.8397 -2.6562
H 3.0852 -1.9689 -1.3536
H 2.9246 -2.0917 1.1248
H -0.7578 0.0885 0.9717

C=CCNc1cccc(C(N)=O)c1, C10H12N2O

Frequencies (harmonic, cm-1): 43, 54, 62, 113, 121, 152, 217, 235, 295, 359, 375, 387, 416, 448, 488, 521, 541, 587, 622, 627, 665, 698, 745, 760, 811, 892, 907, 940, 946, 952, 984, 1003, 1012, 1024, 1095, 1109, 1123, 1152, 1172, 1188, 1263, 1288, 1314, 1316, 1357, 1370, 1383, 1461, 1474, 1507, 1518, 1546, 1624, 1637, 1658, 1698, 1755, 2993, 3060, 3145, 3163, 3170, 3190, 3205, 3219, 3240, 3589, 3600, 3734
Zero-point energy: 5.599 eV
Entropy at 298.15 K (vibrations below 60 cm^-1 counted as 60): 467.5 J/(mol K)
Rotational constants (GHz): 1.470, 0.403, 0.323

25
C=CCNc1cccc(C(N)=O)c1 C10H12N2O
C -3.6353 -0.0470 -2.9596
C -3.3243 0.0588 -1.6693
C -1.9836 -0.2950 -1.1111
N -1.3951 0.8731 -0.4794
C -0.1310 0.7923 0.0903
C 0.5599 1.9755 0.3941
C 1.8055 1.9318 0.9943
C 2.3915 0.7122 1.3264
C 1.7095 -0.4650 1.0338
C 2.2641 -1.8204 1.3442
N 3.2639 -1.8592 2.2742
O 1.8647 -2.8262 0.7877
C 0.4648 -0.4281 0.4069
H -4.6195 0.2075 -3.3247
H -2.9121 -0.4047 -3.6806
H -4.0583 0.4222 -0.9593
H -2.1023 -1.0701 -0.3515
H -1.3444 -0.7062 -1.9015
H -1.5416 1.7209 -1.0036
H 0.1080 2.9288 0.1505
H 2.3277 2.8552 1.2017
H 3.3796 0.6918 1.7625
H 3.3712 -1.1024 2.9222
H 3.5438 -2.7750 2.5768
H -0.0069 -1.3709 0.1749

C=CCNc1cccc(C=C)c1, C11H13N

Frequencies (harmonic, cm-1): 41, 62, 72, 122, 180, 184, 216, 284, 305, 389, 429, 446, 461, 539, 545, 560, 583, 676, 681, 724, 731, 799, 871, 887, 890, 921, 932, 948, 979, 1008, 1013, 1016, 1030, 1047, 1083, 1110, 1141, 1185, 1209, 1278, 1305, 1318, 1320, 1344, 1361, 1398, 1442, 1460, 1468, 1488, 1509, 1550, 1633, 1656, 1681, 1698, 2982, 3066, 3147, 3150, 3158, 3159, 3168, 3182, 3199, 3209, 3244, 3248, 3635
Zero-point energy: 5.750 eV
Entropy at 298.15 K (vibrations below 60 cm^-1 counted as 60): 445.5 J/(mol K)
Rotational constants (GHz): 1.250, 0.727, 0.502

25
C=CCNc1cccc(C=C)c1 C11H13N
C 1.9724 1.0903 2.0343
C 2.4802 1.3642 0.8359
C 2.4899 0.4154 -0.3303
N 1.8677 -0.8633 -0.0656
C 0.5045 -1.0483 -0.2640
C 0.0062 -2.3514 -0.4211
C -1.3489 -2.5616 -0.6010
C -2.2348 -1.4874 -0.6254
C -1.7581 -0.1884 -0.4596
C -2.7186 0.9232 -0.4673
C -2.4694 2.1925 -0.1301
C -0.3858 0.0228 -0.2840
H 1.9961 1.8212 2.8289
H 1.5215 0.1290 2.2374
H 2.9229 2.3353 0.6425
H 3.5257 0.2307 -0.6198
H 2.0145 0.9057 -1.1896
H 2.4212 -1.6576 -0.3314
H 0.6923 -3.1889 -0.4085
H -1.7194 -3.5691 -0.7288
H -3.2938 -1.6551 -0.7663
H -3.7258 0.6561 -0.7671
H -1.4941 2.5223 0.1995
H -3.2527 2.9347 -0.1680
H -0.0136 1.0277 -0.1507

C=CCNc1cccc(C=O)c1, C10H11NO

Frequencies (harmonic, cm-1): 51, 55, 104, 120, 129, 209, 216, 258, 309, 379, 438, 447, 454, 523, 574, 620, 658, 669, 696, 784, 795, 890, 898, 940, 953, 984, 987, 1004, 1018, 1019, 1026, 1098, 1130, 1170, 1179, 1200, 1263, 1289, 1312, 1317, 1367, 1376, 1420, 1461, 1475, 1510, 1519, 1544, 1638, 1655, 1699, 1752, 2931, 2991, 3060, 3145, 3164, 3170, 3182, 3203, 3213, 3240, 3589
Zero-point energy: 5.113 eV
Entropy at 298.15 K (vibrations below 60 cm^-1 counted as 60): 443.3 J/(mol K)
Rotational constants (GHz): 1.594, 0.497, 0.387

23
C=CCNc1cccc(C=O)c1 C10H11NO
C 2.7044 2.1179 2.5997
C 1.8227 1.1208 2.5793
C 1.3710 0.4442 1.3253
N -0.0612 0.6248 1.1616
C -0.7004 0.0950 0.0492
C -1.9972 0.5387 -0.2702
C -2.6888 0.0115 -1.3453
C -2.1101 -0.9831 -2.1321
C -0.8310 -1.4254 -1.8214
C -0.2136 -2.4764 -2.6560
O 0.8939 -2.9314 -2.4790
C -0.1200 -0.8902 -0.7457
H 3.0119 2.5797 3.5262
H 3.1464 2.4912 1.6852
H 1.3837 0.7614 3.5028
H 1.5728 -0.6261 1.3987
H 1.9362 0.8270 0.4670
H -0.3712 1.5537 1.3985
H -2.4556 1.3036 0.3442
H -3.6815 0.3749 -1.5696
H -2.6414 -1.4062 -2.9742
H -0.8463 -2.8408 -3.4852
H 0.8755 -1.2648 -0.5589

C=CCNc1cccc(CC)c1, C11H15N

Frequencies (harmonic, cm-1): 24, 56, 69, 128, 134, 196, 200, 244, 298, 319, 353, 412, 449, 471, 531, 543, 584, 633, 681, 711, 731, 789, 795, 874, 882, 886, 922, 946, 979, 993, 1011, 1016, 1036, 1046, 1082, 1092, 1115, 1144, 1184, 1214, 1268, 1288, 1306, 1318, 1342, 1354, 1368, 1398, 1410, 1442, 1467, 1486, 1495, 1503, 1512, 1515, 1551, 1643, 1658, 1698, 2982, 3035, 3041, 3063, 3082, 3115, 3118, 3146, 3158, 3166, 3176, 3185, 3196, 3246, 3633
Zero-point energy: 6.394 eV
Entropy at 298.15 K (vibrations below 60 cm^-1 counted as 60): 455.2 J/(mol K)
Rotational constants (GHz): 1.264, 0.671, 0.488

27
C=CCNc1cccc(CC)c1 C11H15N
C -0.6622 1.8920 2.4378
C -0.7701 2.7268 1.4080
C 0.2154 2.8274 0.2770
N 1.3142 1.8903 0.3585
C 1.2102 0.6207 -0.2011
C 2.3756 -0.0991 -0.4942
C 2.2913 -1.3751 -1.0258
C 1.0528 -1.9605 -1.2762
C -0.1138 -1.2582 -0.9900
C -1.4630 -1.8930 -1.1925
C -1.9375 -2.6260 0.0613
C -0.0285 0.0271 -0.4536
H 0.1759 1.2134 2.5138
H -1.4084 1.8729 3.2184
H -1.6191 3.3985 1.3403
H 0.6340 3.8353 0.2710
H -0.3224 2.7137 -0.6730
H 2.2204 2.3048 0.2354
H 3.3421 0.3516 -0.3063
H 3.1997 -1.9155 -1.2539
H 0.9939 -2.9570 -1.6935
H -1.4120 -2.5927 -2.0280
H -2.1895 -1.1250 -1.4626
H -1.2336 -3.4117 0.3335
H -2.9155 -3.0803 -0.0948
H -2.0094 -1.9375 0.9029
H -0.9405 0.5570 -0.2125